Electron affinities of radicals (computed, gas phase, 298.15 K, ±0.4 kcal/mol):

radical,anion,electron affinity (kcal/mol)
[CH2]S(=O)(=O)CC(C)Cl,[CH2-]S(=O)(=O)CC(C)Cl,58.8
C[C](Cl)S(C)(=O)=O,C[C-](Cl)S(C)(=O)=O,49.1
[CH2]S(=O)(=O)C(C)Cl,[CH2-]S(=O)(=O)C(C)Cl,59.3